A distorted molecule: computed positions (Å) and forces (eV/Å, ±0.009); atoms in the order of the SMILES, hydrogens last

# CC(=O)CCC(OC(C)=O)OC(C)=O

Energy above the relaxed shape: 1.31 eV

C1: at (-2.41, -1.96, -0.76); force (-0.01, 0.02, -0.01)
C2: at (-1.25, -1.59, -1.65); force (0.01, 0.03, 0.03)
O3: at (-1.41, -1.03, -2.70); force (0.00, -0.02, -0.04)
C4: at (0.14, -1.98, -1.17); force (-0.03, 0.00, 0.01)
C5: at (0.53, -1.42, 0.20); force (0.17, -0.04, 0.02)
C6: at (0.70, 0.08, 0.15); force (-0.67, -0.24, -0.03)
O7: at (1.03, 0.61, 1.43); force (0.22, 0.07, 0.13)
C8: at (2.35, 0.67, 1.71); force (-0.10, -0.05, 0.05)
C9: at (2.59, 1.41, 2.99); force (0.02, 0.01, -0.02)
O10: at (3.20, 0.20, 1.00); force (0.04, 0.02, -0.01)
O11: at (-0.55, 0.64, -0.19); force (1.41, 0.72, -0.20)
C12: at (-0.38, 1.93, -0.82); force (-18.30, -9.88, 2.02)
C13: at (-1.87, 2.25, -1.27); force (1.43, 0.33, 0.07)
O14: at (0.51, 2.48, -0.95); force (15.41, 9.04, -2.05)
H15: at (-2.30, -2.97, -0.37); force (0.00, -0.02, 0.01)
H16: at (-3.33, -1.88, -1.32); force (0.01, -0.01, 0.00)
H17: at (-2.44, -1.28, 0.09); force (0.01, 0.01, -0.01)
H18: at (0.17, -3.07, -1.12); force (0.01, -0.01, 0.00)
H19: at (0.85, -1.66, -1.93); force (0.01, 0.01, -0.01)
H20: at (-0.22, -1.66, 0.96); force (0.00, 0.02, -0.01)
H21: at (1.48, -1.84, 0.51); force (-0.01, -0.05, 0.00)
H22: at (1.46, 0.39, -0.56); force (0.13, -0.04, -0.01)
H23: at (3.63, 1.32, 3.27); force (0.01, 0.00, 0.01)
H24: at (2.33, 2.45, 2.85); force (0.00, 0.00, 0.01)
H25: at (1.95, 1.01, 3.77); force (-0.01, -0.01, 0.00)
H26: at (-2.57, 2.21, -0.43); force (0.28, -0.03, 0.09)
H27: at (-1.84, 3.25, -1.69); force (-0.26, 0.12, -0.11)
H28: at (-2.21, 1.53, -2.01); force (0.24, -0.02, 0.05)